**Computed conformers (isolated molecules, atoms numbered as in the SMILES, hydrogens last, ±0.1 kcal/mol)**

COC(=O)c1ccc2ccc(NC(C)=O)nc2c1

conformer: shape, relative energy (kcal/mol)
- 1: C1-O2-C3-O4 0°; O2-C3-C5-C6 -180°; C10-C11-N12-C13 1°; C11-N12-C13-C14 178°, 0.00
- 2: C1-O2-C3-O4 0°; O2-C3-C5-C6 -1°; C10-C11-N12-C13 -2°; C11-N12-C13-C14 -177°, 0.28
- 3: C1-O2-C3-O4 0°; O2-C3-C5-C6 0°; C10-C11-N12-C13 2°; C11-N12-C13-C14 177°, 0.29
- 4: C1-O2-C3-O4 0°; O2-C3-C5-C6 180°; C10-C11-N12-C13 -180°; C11-N12-C13-C14 0°, 2.96

COC(=O)c1ccc2ccc(OC(C)=O)nc2c1

- 1: C1-O2-C3-O4 0°; O2-C3-C5-C6 -180°; C10-C11-O12-C13 -69°; C11-O12-C13-C14 -180°, 0.00
- 2: C1-O2-C3-O4 0°; O2-C3-C5-C6 180°; C10-C11-O12-C13 -80°; C11-O12-C13-C14 -179°, 0.13
- 3: C1-O2-C3-O4 0°; O2-C3-C5-C6 -1°; C10-C11-O12-C13 62°; C11-O12-C13-C14 179°, 0.42
- 4: C1-O2-C3-O4 0°; O2-C3-C5-C6 1°; C10-C11-O12-C13 -68°; C11-O12-C13-C14 -180°, 0.46

COC(=O)c1ccc2ccc(S(C)(=O)=O)cc2n1

- 1: C1-O2-C3-O4 0°; O2-C3-C5-C6 180°; C10-C11-S12-C13 -87°, 0.00
- 2: C1-O2-C3-O4 0°; O2-C3-C5-C6 4°; C10-C11-S12-C13 88°, 1.63

COC(=O)c1ccc2ccc(S(C)(=O)=O)nc2c1

- 1: C1-O2-C3-O4 0°; O2-C3-C5-C6 -179°; C10-C11-S12-C13 -142°, 0.00
- 2: C1-O2-C3-O4 0°; O2-C3-C5-C6 179°; C10-C11-S12-C13 150°, 0.01
- 3: C1-O2-C3-O4 0°; O2-C3-C5-C6 2°; C10-C11-S12-C13 148°, 0.38
- 4: C1-O2-C3-O4 0°; O2-C3-C5-C6 1°; C10-C11-S12-C13 180°, 0.44

COC(=O)c1ccc2ccc(SC)nc2c1

- 1: C1-O2-C3-O4 0°; O2-C3-C5-C6 180°; C10-C11-S12-C13 -180°, 0.00
- 2: C1-O2-C3-O4 0°; O2-C3-C5-C6 -2°; C10-C11-S12-C13 -180°, 0.33

COC(=O)c1ccc2cccnc2c1

- 1: C1-O2-C3-O4 0°; O2-C3-C5-C6 -180°, 0.00
- 2: C1-O2-C3-O4 0°; O2-C3-C5-C6 1°, 0.50